Distorted molecules: calculated positions (Å), relaxed positions (Å), forces (eV/Å, ±0.009) and work on the way back, half of force times distance (eV); atoms in the order of the SMILES, hydrogens last

C=CO[C@@H](C#CC)/C=C/CCl:

22
positions, relaxed positions, forces, work
C -0.015 1.744 -2.873 -0.097 1.779 -2.803 -0.979 1.402 1.679 0.123
C 0.272 2.400 -1.661 0.254 2.395 -1.674 -0.259 -1.055 -4.414 0.034
O 0.167 1.864 -0.467 0.128 1.948 -0.398 0.102 -0.153 1.494 0.043
C -0.529 0.540 -0.297 -0.517 0.686 -0.223 3.382 3.867 4.010 0.451
C 0.364 -0.472 -0.740 0.336 -0.429 -0.639 -0.424 -0.294 0.869 0.043
C 1.149 -1.334 -1.010 1.039 -1.347 -0.979 -1.788 0.977 -0.055 0.091
C 1.888 -2.454 -1.360 1.899 -2.449 -1.398 4.477 2.883 -5.635 0.139
C -0.976 0.719 1.204 -0.922 0.632 1.222 6.221 -11.377 -1.816 0.647
C -0.584 -0.445 2.006 -0.644 -0.366 2.057 -5.293 8.708 0.561 0.517
C -1.043 -0.298 3.411 -1.076 -0.362 3.478 0.802 -1.458 3.359 0.146
Cl -2.272 -1.764 3.981 -2.184 -1.737 3.804 1.234 1.296 -0.761 0.139
H -0.044 2.386 -3.843 0.061 2.300 -3.733 0.111 -1.626 1.901 0.180
H -0.571 0.757 -2.711 -0.507 0.783 -2.839 1.048 1.445 -1.172 0.127
H 0.681 3.412 -1.698 0.696 3.381 -1.674 -0.067 -0.347 0.466 0.010
H -1.330 0.692 -0.829 -1.425 0.687 -0.838 -4.501 -0.007 -3.263 0.228
H 1.920 -2.726 -2.506 1.752 -2.671 -2.453 -0.572 0.716 2.068 0.123
H 2.947 -2.150 -1.198 2.945 -2.195 -1.244 -0.383 -0.788 0.206 0.013
H 1.642 -3.249 -0.868 1.678 -3.347 -0.825 -1.259 -4.711 3.031 0.273
H -1.485 1.435 1.598 -1.489 1.492 1.558 -3.103 4.511 1.778 0.099
H -0.053 -1.232 1.746 -0.081 -1.224 1.711 2.344 -3.376 -1.568 -0.019
H -0.159 -0.459 4.188 -0.237 -0.495 4.155 -1.882 0.242 -1.612 0.096
H -1.643 0.582 3.781 -1.614 0.544 3.737 0.787 -0.856 -1.128 0.052

Sum of the work: 3.558 eV. Energy above the relaxed shape: 3.570 eV

Cc1ccc([C@@H]2C[C@H]2/C=C\B(O)O)cc1:

30
positions, relaxed positions, forces, work
C 1.763 4.004 2.268 1.683 4.041 2.219 -7.828 3.051 -0.929 0.392
C 0.822 2.966 1.563 0.871 2.961 1.562 2.278 -1.210 -0.916 0.059
C -0.550 2.789 1.803 -0.495 2.835 1.823 2.600 3.546 2.429 0.177
C -1.249 1.810 1.226 -1.254 1.856 1.196 -2.609 -1.624 -1.234 -0.012
C -0.717 0.899 0.314 -0.672 0.970 0.289 2.240 1.060 0.167 0.086
C -1.539 -0.081 -0.417 -1.500 -0.057 -0.403 0.776 0.487 -0.273 0.019
C -2.163 -1.134 0.371 -2.198 -1.125 0.376 -2.202 -0.943 0.724 0.036
C -1.008 -1.517 -0.461 -1.002 -1.483 -0.480 1.221 -0.037 -0.371 0.007
C -1.213 -2.275 -1.705 -1.230 -2.232 -1.721 -4.058 2.733 1.288 0.083
C -0.442 -3.084 -2.335 -0.384 -3.092 -2.318 3.215 -2.569 -1.447 0.091
B 1.007 -3.482 -1.867 1.042 -3.499 -1.850 0.438 -0.433 0.430 0.015
O 1.584 -2.810 -0.792 1.669 -2.869 -0.814 2.945 -2.133 -0.986 0.199
O 1.771 -4.541 -2.414 1.740 -4.503 -2.470 -1.532 0.916 -0.350 0.051
C 0.701 1.029 0.085 0.693 1.087 0.034 -1.562 0.095 -0.447 0.020
C 1.451 2.045 0.606 1.451 2.068 0.663 -1.834 1.869 2.929 0.105
H 2.732 3.884 2.197 2.744 3.802 2.197 4.757 -1.353 -0.123 0.084
H 1.575 5.019 1.638 1.546 4.994 1.707 0.358 -1.924 1.572 0.073
H 1.374 4.217 3.317 1.384 4.181 3.257 0.813 -0.304 -1.306 0.049
H -0.990 3.524 2.545 -0.965 3.509 2.527 0.180 -1.146 -0.984 0.020
H -2.320 1.818 1.456 -2.311 1.769 1.417 0.280 -0.432 -0.235 0.016
H -2.041 0.321 -1.304 -2.023 0.294 -1.286 0.074 -0.399 0.316 0.009
H -3.140 -1.475 0.022 -3.170 -1.452 0.036 0.264 -0.015 0.189 -0.003
H -2.070 -1.138 1.457 -2.051 -1.140 1.446 0.134 0.099 -0.336 0.003
H -0.066 -1.687 0.064 -0.081 -1.686 0.044 -0.387 0.177 -0.255 0.006
H -2.242 -2.074 -2.139 -2.197 -2.051 -2.185 1.104 -0.240 0.439 0.012
H -0.817 -3.542 -3.238 -0.754 -3.549 -3.231 -0.129 -0.033 -0.178 -0.005
H 2.535 -3.247 -0.737 2.537 -3.249 -0.660 -2.810 1.471 0.150 0.001
H 1.282 -4.951 -3.157 1.252 -4.915 -3.182 0.588 0.336 0.749 -0.012
H 1.219 0.404 -0.595 1.164 0.394 -0.651 0.037 -0.959 -0.600 0.021
H 2.503 2.130 0.485 2.511 2.138 0.455 0.647 -0.085 -0.412 0.008

Sum of the work: 1.611 eV. Energy above the relaxed shape: 1.632 eV

CCCC#CCN:

18
positions, relaxed positions, forces, work
C 1.232 1.679 -0.955 1.165 1.712 -1.015 -1.718 1.216 -3.350 0.178
C 0.614 2.112 0.421 0.636 2.033 0.374 -1.410 -4.697 -2.016 0.217
C 0.666 0.776 1.319 0.818 0.875 1.358 4.284 5.994 4.470 0.709
C 0.126 -0.399 0.905 0.065 -0.319 0.970 -6.300 -6.683 -1.368 -0.120
C -0.604 -1.441 0.697 -0.573 -1.289 0.636 5.949 8.665 1.075 0.718
C -1.374 -2.345 0.068 -1.351 -2.454 0.193 0.071 -9.195 2.127 0.635
N -1.645 -2.571 -1.332 -1.676 -2.481 -1.233 -28.722 -1.081 18.745 1.324
H 0.663 0.814 -1.461 0.655 0.842 -1.430 0.833 0.960 1.167 0.028
H 2.364 1.433 -1.089 2.231 1.489 -0.981 -2.046 0.787 0.845 0.204
H 0.894 2.567 -1.715 1.017 2.549 -1.695 1.422 -1.837 1.483 0.119
H -0.485 2.388 0.358 -0.424 2.287 0.321 1.398 -0.175 -0.338 0.058
H 1.186 2.919 0.703 1.153 2.906 0.775 1.110 1.508 1.649 0.031
H 0.570 1.318 2.500 0.500 1.183 2.354 -0.711 -2.319 -2.839 0.389
H 1.727 0.453 1.432 1.878 0.621 1.430 0.068 0.986 -0.173 0.088
H -0.927 -3.446 0.424 -0.804 -3.364 0.434 0.014 1.958 -0.851 0.077
H -2.113 -2.599 0.834 -2.284 -2.498 0.754 -1.678 0.567 -1.097 0.216
H -2.206 -1.664 -1.387 -2.185 -1.641 -1.475 0.341 -1.699 -1.531 0.051
H -1.046 -2.450 -1.736 -0.820 -2.453 -1.772 27.099 5.046 -17.998 3.379

Sum of the work: 8.302 eV. Energy above the relaxed shape: 7.458 eV

C=C/C=C(/C(=O)[SiH3])C(C)(C)C:

27
positions, relaxed positions, forces, work
C -2.841 -2.227 0.520 -2.779 -2.225 0.589 1.842 0.683 1.002 0.092
C -2.038 -1.246 0.058 -1.982 -1.276 0.081 2.084 -1.570 1.241 0.096
C -0.562 -1.124 0.465 -0.596 -1.143 0.498 -0.810 -0.037 -0.340 0.009
C 0.364 -0.191 0.038 0.346 -0.250 0.114 -0.143 -5.783 4.455 0.341
C 1.787 -0.577 0.515 1.724 -0.629 0.556 -16.455 -1.444 11.984 0.802
O 2.636 -0.522 -0.107 2.685 -0.532 -0.192 16.898 1.315 -12.634 0.944
Si 2.149 -1.209 2.335 2.116 -1.201 2.352 -1.821 0.273 0.871 0.039
C 0.181 0.887 -0.771 0.129 0.969 -0.783 -2.319 6.936 -2.699 0.361
C -0.156 0.571 -2.181 -0.138 0.517 -2.223 0.115 -3.370 -2.245 0.139
C -1.010 1.808 -0.303 -1.043 1.804 -0.249 0.213 -1.154 3.697 0.099
C 1.340 1.898 -0.804 1.346 1.902 -0.792 2.053 0.227 0.065 0.007
H -3.858 -2.301 0.251 -3.804 -2.331 0.265 -0.793 -0.207 -0.363 -0.021
H -2.433 -2.855 1.315 -2.419 -2.913 1.343 -0.410 -0.072 -0.252 -0.004
H -2.379 -0.672 -0.734 -2.375 -0.616 -0.677 -0.549 1.312 -1.159 0.003
H -0.210 -1.955 1.146 -0.274 -1.928 1.175 -0.410 1.102 -0.788 0.017
H 3.394 -1.891 2.303 3.367 -1.971 2.299 0.858 -0.700 -0.160 0.017
H 2.363 -0.003 3.153 2.309 0.039 3.131 -0.049 0.161 0.019 0.004
H 1.045 -2.004 3.027 1.053 -1.994 2.999 0.673 0.287 -0.325 0.009
H -1.076 -0.126 -2.338 -1.024 -0.111 -2.297 1.512 1.272 0.504 0.059
H 0.727 -0.014 -2.584 0.712 -0.049 -2.603 -0.962 0.491 0.028 -0.002
H -0.275 1.429 -2.819 -0.284 1.390 -2.863 -0.108 0.498 -0.022 -0.009
H -0.782 2.142 0.770 -0.820 2.167 0.755 -0.159 -0.223 -1.336 0.010
H -1.970 1.311 -0.170 -1.981 1.260 -0.204 0.115 -0.316 -0.351 0.013
H -1.189 2.679 -0.858 -1.188 2.671 -0.895 0.226 1.057 -1.169 0.018
H 1.655 2.245 0.216 1.629 2.192 0.222 -0.424 -0.405 -0.710 0.014
H 1.135 2.815 -1.387 1.081 2.809 -1.337 -0.390 -0.590 0.283 0.019
H 2.261 1.466 -1.273 2.208 1.447 -1.268 -0.785 0.263 0.404 0.019

Sum of the work: 3.095 eV. Energy above the relaxed shape: 2.746 eV